Calculated conformers of CO/C(C)=N\COC(F)(F)F (isolated molecules, atoms numbered as in the SMILES, hydrogens last, from a machine-learned potential, ±0.4 kJ/mol):

conformer: shape | ΔE (kJ/mol)
- 1: C1-O2-C3-C4 -5°; C3-N5-C6-O7 -178°; N5-C6-O7-C8 92°; C6-O7-C8-F9 -54° | 0.0
- 2: C1-O2-C3-C4 0°; C3-N5-C6-O7 180°; N5-C6-O7-C8 179°; C6-O7-C8-F9 -60° | 0.5
- 3: C1-O2-C3-C4 2°; C3-N5-C6-O7 74°; N5-C6-O7-C8 -164°; C6-O7-C8-F9 -55° | 6.6
- 4: C1-O2-C3-C4 -1°; C3-N5-C6-O7 -70°; N5-C6-O7-C8 -67°; C6-O7-C8-F9 -165° | 7.4